# Calculated proton affinities of C=C(O)CNC(C)=O (gas phase, 298.15 K, from a machine-learned potential, ±0.02 eV)

ion formed: atom; proton affinity (eV)
C=C(O)CNC(C)=[OH+]: O; 9.341